Calculated geometry and vibrations of C1CCN[C@@H](N[C@@H]2O[C@H]3COCN[C@@H]3O2)CC1, C11H21N3O3 (isolated molecules, Å, at the energy minimum)

Vibrational wavenumbers, cm⁻¹: 24, 31, 48, 81, 112, 133, 203, 217, 234, 279, 284, 327, 354, 369, 385, 401, 447, 465, 508, 531, 549, 557, 594, 653, 669, 712, 716, 747, 793, 815, 841, 866, 877, 898, 910, 916, 943, 978, 999, 1004, 1026, 1048, 1066, 1076, 1086, 1104, 1117, 1120, 1146, 1173, 1177, 1182, 1199, 1218, 1222, 1230, 1234, 1256, 1274, 1295, 1305, 1321, 1326, 1342, 1349, 1362, 1371, 1375, 1387, 1389, 1394, 1401, 1406, 1408, 1418, 1426, 1433, 1480, 1488, 1489, 1494, 1501, 1506, 1510, 1515, 1517, 1530, 2979, 2990, 2995, 3015, 3018, 3018, 3026, 3029, 3036, 3040, 3055, 3058, 3077, 3080, 3110, 3118, 3131, 3155, 3503, 3553, 3555
Zero-point energy: 212.6 kcal/mol
Entropy at 298.15 K (vibrations below 60 cm^-1 counted as 60): 511.9 J/(mol K)
Rotational constants (GHz): 1.445, 0.196, 0.191

38
C1CCN[C@@H](N[C@@H]2O[C@H]3COCN[C@@H]3O2)CC1 C11H21N3O3
H 1.82 2.35 -2.07
C 2.15 1.66 -1.30
C -0.88 0.11 -0.34
H 3.19 -0.77 -0.33
O -4.77 -1.90 0.78
H 5.32 0.82 -0.19
C 1.14 0.79 0.80
C 2.38 0.16 1.45
H -4.20 -0.61 2.24
H 2.05 -0.74 1.98
C -4.74 -2.15 -0.62
H 4.24 -0.81 1.07
H 2.74 0.85 2.22
O -1.39 -0.93 -1.16
H -0.86 1.07 -0.85
C -4.11 -0.68 1.16
O -1.82 0.27 0.77
H 1.88 0.66 -1.63
C 3.67 1.77 -1.17
H 3.96 2.83 -1.16
H -5.26 -3.09 -0.76
N 0.43 -0.24 0.05
H 4.33 1.77 0.88
H 1.70 2.72 0.42
H -4.60 0.19 0.70
N -3.41 -2.24 -1.21
C 3.54 -0.18 0.52
N 1.37 1.92 -0.09
C -2.69 -0.83 0.67
H -3.31 -0.19 -1.27
C 4.28 1.07 0.04
H 0.42 -1.12 0.55
H -5.27 -1.34 -1.14
H -2.92 -3.03 -0.81
C -2.75 -1.02 -0.82
H 0.51 1.18 1.61
H 4.10 1.36 -2.09
H -2.26 -1.72 1.13